Computed reaction enthalpies from bond strengths (gas phase, 298.15 K, bond dissociation enthalpies in kJ/mol, machine-learned potential, ±1.9 kJ/mol)

C=CCN=CCBr + water, O -> C=C(O)CN=CCBr + hydrogen, [H][H]; broken C-H in C=CCN=CCBr 455.8, O-H in water, O 496.4; formed C-O in C=C(O)CN=CCBr 465.6, H-H in hydrogen, [H][H] 435.4; ΔH 952.2 - 901.0 = 51.2 kJ/mol